Isomers of C16H27BrClNO2 (calculated, isolated molecules, 298.15 K, from a machine-learned potential, ±0.3 kcal/mol)

isomer	relative enthalpy (kcal/mol)
OCC[C@]12CCCCC[C@]1(Br)C[C@@H]1CNCOC[C@H]1[C@H]2Cl	0.0
OCC[C@]12CCCCC[C@@]1(Br)C[C@H]1CNCOC[C@H]1[C@H]2Cl	0.5
OCC[C@]12CCCCC[C@]1(Br)C[C@H]1CNCOC[C@@H]1[C@H]2Cl	5.0
OCC[C@]12CCCCC[C@]1(Br)C[C@H]1CNCOC[C@@H]1[C@@H]2Cl	6.1